Electron affinities of radicals (calculated, isolated molecules, 298.15 K, from a machine-learned potential, ±2 kJ/mol)

radical: anion | electron affinity (kJ/mol)
[NH]N=CC1CC1: [NH-]N=CC1CC1 | 114.2
[O]Nc1cnc(O)cn1: [O-]Nc1cnc(O)cn1 | 132.5
O[N]c1cnc(O)cn1: O[N-]c1cnc(O)cn1 | 177.4
[O]c1cnc(NO)cn1: [O-]c1cnc(NO)cn1 | 272.3
[CH2]C(=O)c1c(F)c(Br)cc(N=Nc2[nH]nnc2N(C)C=C)c1CO: C=CN(C)c1nn[nH]c1N=Nc1cc(Br)c(F)c(C([CH2-])=O)c1CO | 280.3
C=CN(C)C1=C(N=Nc2cc(Br)c(F)c(C(C)=O)c2CO)[N]N=N1: C=CN(C)c1nn[n-]c1N=Nc1cc(Br)c(F)c(C(C)=O)c1CO | 358.1